Computed bond dissociation enthalpies (isolated molecules, 298.15 K, some bonds left out, from a machine-learned potential, ±0.02 eV)

**CCNC(=O)OCc1ccccc1**

bond: radicals formed; bond dissociation enthalpy (eV)
C-H: CCNC(=O)OCc1cc[c]cc1 + [H] (hydrogen atom); 4.887
C-H: CCNC(=O)OCc1[c]cccc1 + [H] (hydrogen atom); 4.886
C-H: CCNC(=O)OCc1c[c]ccc1 + [H] (hydrogen atom); 4.883
N-H: CC[N]C(=O)OCc1ccccc1 + [H] (hydrogen atom); 4.740
C-H: [CH2]CNC(=O)OCc1ccccc1 + [H] (hydrogen atom); 4.442
C-C: [CH2]OC(=O)NCC + [c]1ccccc1 (phenyl radical); 4.411
C-N: CC[NH] + O=[C]OCc1ccccc1; 4.408
C-O: CCN[C]=O + [O]Cc1ccccc1; 4.316
C-N: [CH2]C (ethyl radical) + [NH]C(=O)OCc1ccccc1; 4.174
C-H: C[CH]NC(=O)OCc1ccccc1 + [H] (hydrogen atom); 4.126
C-H: CCNC(=O)O[CH]c1ccccc1 + [H] (hydrogen atom); 3.753
C-C: [CH3] (methyl radical) + [CH2]NC(=O)OCc1ccccc1; 3.652
C-O: CCNC([O])=O + [CH2]c1ccccc1 (benzyl radical); 3.321

**CCc1cscc1OC**

C-H: CCc1cs[c]c1OC + [H] (hydrogen atom); 5.128
C-H: CCc1[c]scc1OC + [H] (hydrogen atom); 5.091
C-C: [CH2]C (ethyl radical) + COc1[c]csc1; 4.636
C-O: CCc1[c]csc1 + C[O] (methoxy radical); 4.475
C-H: [CH2]Cc1cscc1OC + [H] (hydrogen atom); 4.416
C-H: [CH2]Oc1cscc1CC + [H] (hydrogen atom); 4.252
C-H: C[CH]c1cscc1OC + [H] (hydrogen atom); 3.786
C-C: [CH3] (methyl radical) + [CH2]c1cscc1OC; 3.372
C-O: CCc1cscc1[O] + [CH3] (methyl radical); 2.601

**COC(=O)c1cc(N(C)C)[nH]n1**

C-H: COC(=O)c1[c]c(N(C)C)[nH]n1 + [H] (hydrogen atom); 5.280
C-C: CO[C]=O + CN(C)c1c[c]n[nH]1; 4.785
C-N: COC(=O)c1c[c][nH]n1 + C[N]C; 4.425
C-O: C[O] (methoxy radical) + CN(C)c1cc([C]=O)n[nH]1; 4.310
C-H: [CH2]OC(=O)c1cc(N(C)C)[nH]n1 + [H] (hydrogen atom); 4.289
C-H: [CH2]N(C)c1cc(C(=O)OC)n[nH]1 + [H] (hydrogen atom); 3.974
C-O: [CH3] (methyl radical) + CN(C)c1cc(C([O])=O)n[nH]1; 3.788
N-H: COC(=O)C1=N[N]C(N(C)C)=C1 + [H] (hydrogen atom); 3.779
C-N: C[N]c1cc(C(=O)OC)n[nH]1 + [CH3] (methyl radical); 2.869

**CS(=O)(=O)C(O)C=CC(=O)C1CO1**

C-H: CS(=O)(=O)C(O)[C]=CC(=O)C1CO1 + [H] (hydrogen atom); 4.797
C-H: CS(=O)(=O)C(O)C=[C]C(=O)C1CO1 + [H] (hydrogen atom); 4.735
C-H: [CH2]S(=O)(=O)C(O)C=CC(=O)C1CO1 + [H] (hydrogen atom); 4.583
C-H: CS(=O)(=O)C(O)C=CC(=O)C1[CH]O1 + [H] (hydrogen atom); 4.529
C-C: [CH]=CC(O)S(C)(=O)=O + O=[C]C1CO1; 4.310
C-C: CS(=O)(=O)[CH]O + [CH]=CC(=O)C1CO1; 4.267
C-H: CS(=O)(=O)C(O)C=CC(=O)[C]1CO1 + [H] (hydrogen atom); 4.223
C-C: CS(=O)(=O)C(O)C=C[C]=O + [CH]1CO1; 3.895
C-O: CS(=O)(=O)[CH]C=CC(=O)C1CO1 + [OH] (hydroxyl radical); 3.574
C-H: CS(=O)(=O)[C](O)C=CC(=O)C1CO1 + [H] (hydrogen atom); 3.209
C-S: [CH3] (methyl radical) + O=C(C=CC(O)[S](=O)=O)C1CO1; 3.131
C-S: C[S](=O)=O + O=C(C=C[CH]O)C1CO1; 1.769

**c1ccc2c(c1)CCC2**

C-H: [c]1ccc2c(c1)CCC2 + [H] (hydrogen atom); 4.883
C-H: [c]1cccc2c1CCC2 + [H] (hydrogen atom); 4.873
C-H: [CH]1Cc2ccccc2C1 + [H] (hydrogen atom); 4.211
C-H: [CH]1CCc2ccccc21 + [H] (hydrogen atom); 3.778

**COC(=O)c1nccc(C(N)=O)n1**

N-H: COC(=O)c1nccc(C([NH])=O)n1 + [H] (hydrogen atom); 5.118
C-H: COC(=O)c1nc[c]c(C(N)=O)n1 + [H] (hydrogen atom); 5.080
C-H: COC(=O)c1n[c]cc(C(N)=O)n1 + [H] (hydrogen atom); 4.669
C-N: COC(=O)c1nccc([C]=O)n1 + [NH2] (amino radical); 4.662
C-O: C[O] (methoxy radical) + NC(=O)c1ccnc([C]=O)n1; 4.331
C-C: COC(=O)c1n[c]ccn1 + N[C]=O; 4.309
C-H: [CH2]OC(=O)c1nccc(C(N)=O)n1 + [H] (hydrogen atom); 4.306
C-C: CO[C]=O + NC(=O)c1ccn[c]n1; 4.280
C-O: [CH3] (methyl radical) + NC(=O)c1ccnc(C([O])=O)n1; 3.784

**CSCNS(=O)(=O)c1ccccc1**

C-H: CSCNS(=O)(=O)c1[c]cccc1 + [H] (hydrogen atom); 4.952
C-H: CSCNS(=O)(=O)c1c[c]ccc1 + [H] (hydrogen atom); 4.907
C-H: CSCNS(=O)(=O)c1cc[c]cc1 + [H] (hydrogen atom); 4.905
N-H: CSC[N]S(=O)(=O)c1ccccc1 + [H] (hydrogen atom); 4.448
C-H: [CH2]SCNS(=O)(=O)c1ccccc1 + [H] (hydrogen atom); 4.138
C-H: CS[CH]NS(=O)(=O)c1ccccc1 + [H] (hydrogen atom); 3.960
C-S: CSCN[S](=O)=O + [c]1ccccc1 (phenyl radical); 3.699
C-N: [CH2]SC + [NH]S(=O)(=O)c1ccccc1; 3.569
C-S: [CH3] (methyl radical) + O=S(=O)(NC[S])c1ccccc1; 3.279
N-S: CSC[NH] + O=[S](=O)c1ccccc1; 3.206
C-S: C[S] + [CH2]NS(=O)(=O)c1ccccc1; 2.990

**NC(=O)C=CC(=O)OCC(=O)O**

N-H: [NH]C(=O)C=CC(=O)OCC(=O)O + [H] (hydrogen atom); 4.911
O-H: NC(=O)C=CC(=O)OCC([O])=O + [H] (hydrogen atom); 4.833
C-H: NC(=O)C=[C]C(=O)OCC(=O)O + [H] (hydrogen atom); 4.797
C-H: NC(=O)[C]=CC(=O)OCC(=O)O + [H] (hydrogen atom); 4.782
C-O: NC(=O)C=CC(=O)OC[C]=O + [OH] (hydroxyl radical); 4.733
C-C: [CH]=CC(N)=O + O=[C]OCC(=O)O; 4.602
C-O: NC(=O)C=C[C]=O + [O]CC(=O)O; 4.393
C-N: [NH2] (amino radical) + O=[C]C=CC(=O)OCC(=O)O; 4.393
C-C: N[C]=O + [CH]=CC(=O)OCC(=O)O; 4.326
C-H: NC(=O)C=CC(=O)O[CH]C(=O)O + [H] (hydrogen atom); 4.034
C-C: [CH2]OC(=O)C=CC(N)=O + O=[C]O; 3.864
C-O: NC(=O)C=CC([O])=O + [CH2]C(=O)O; 3.626